**Heats of reaction (computed, gas phase, 298.15 K, ±0.019 to 0.04 eV)**

reaction: type | reaction enthalpy (eV)
C#CCNCCl + methane (C) -> acetylene (C#C) + CCNCCl: exchange of groups with methane | 0.183
C#CCNCCl + chlorine (ClCl) -> C#CCNC(Cl)Cl + hydrogen chloride (Cl): chlorination of a saturated carbon | -1.135
C#CCNCCl + hydrogen ([H][H]) -> C=CCNCCl: hydrogenation of the C#C bond to C=C | -1.841
C#CCNCCl + methane (C) -> propyne (C#CC) + CNCCl: exchange of groups with methane | 0.042
C#CCNCCl + water (O) -> C#CCNCO + hydrogen chloride (Cl): exchange of chlorine for hydroxyl | 0.201
C#CCNCCl + chlorine (ClCl) -> C#CC(Cl)NCCl + hydrogen chloride (Cl): chlorination of a saturated carbon | -1.188
O=[N+]([O-])C1CCC(c2ccc(F)cc2)C1 + chlorine (ClCl) -> O=[N+]([O-])C1CCC(c2ccc(F)cc2Cl)C1 + hydrogen chloride (Cl): chlorination of the aromatic ring | -1.235
O=[N+]([O-])C1CCC(c2ccc(F)cc2)C1 + chlorine (ClCl) -> O=[N+]([O-])C1CCC(c2ccc(F)c(Cl)c2)C1 + hydrogen chloride (Cl): chlorination of the aromatic ring | -1.163
O=[N+]([O-])C1CCC(c2ccc(F)cc2)C1 + chlorine (ClCl) -> O=[N+]([O-])C1(Cl)CCC(c2ccc(F)cc2)C1 + hydrogen chloride (Cl): chlorination of a saturated carbon | -1.096
O=[N+]([O-])C1CCC(c2ccc(F)cc2)C1 + nitric acid (O[N+](=O)[O-]) -> O=[N+]([O-])c1cc(C2CCC([N+](=O)[O-])C2)ccc1F + water (O): nitration of the aromatic ring with nitric acid | -1.024
O=[N+]([O-])C1CCC(c2ccc(F)cc2)C1 + chlorine (ClCl) -> O=[N+]([O-])C1CC(Cl)C(c2ccc(F)cc2)C1 + hydrogen chloride (Cl): chlorination of a saturated carbon | -1.310
O=[N+]([O-])C1CCC(c2ccc(F)cc2)C1 + nitric acid (O[N+](=O)[O-]) -> O=[N+]([O-])c1cc(F)ccc1C1CCC([N+](=O)[O-])C1 + water (O): nitration of the aromatic ring with nitric acid | -1.148
O=[N+]([O-])C1CCC(c2ccc(F)cc2)C1 + 3 hydrogen ([H][H]) -> NC1CCC(c2ccc(F)cc2)C1 + 2 water (O): reduction of the nitro group with hydrogen | -4.438
CC(=O)Nc1cc(F)on1 + chlorine (ClCl) -> CC(=O)Nc1noc(F)c1Cl + hydrogen chloride (Cl): chlorination of the aromatic ring | -0.878
CC(=O)Nc1cc(F)on1 + nitric acid (O[N+](=O)[O-]) -> CC(=O)Nc1noc(F)c1[N+](=O)[O-] + water (O): nitration of the aromatic ring with nitric acid | -0.844
CC(=O)Nc1cc(F)on1 + methane (C) -> ethane (CC) + O=CNc1cc(F)on1: exchange of groups with methane | 0.406
CC(=O)Nc1cc(F)on1 + chlorine (ClCl) -> O=C(CCl)Nc1cc(F)on1 + hydrogen chloride (Cl): chlorination of a saturated carbon | -1.120
CC(=O)Nc1cc(F)on1 + water (O) -> acetic acid (CC(=O)O) + Nc1cc(F)on1: hydrolysis of the C(=O)-N bond | 0.056
C#Cc1ccnc(C(C)C)c1 + chlorine (ClCl) -> C#Cc1cc(C(C)C)ncc1Cl + hydrogen chloride (Cl): chlorination of the aromatic ring | -1.198
C#Cc1ccnc(C(C)C)c1 + chlorine (ClCl) -> C#Cc1ccnc(C(C)CCl)c1 + hydrogen chloride (Cl): chlorination of a saturated carbon | -1.265
C#Cc1ccnc(C(C)C)c1 + chlorine (ClCl) -> C#Cc1ccnc(C(C)(C)Cl)c1 + hydrogen chloride (Cl): chlorination of a saturated carbon | -1.336
C#Cc1ccnc(C(C)C)c1 + chlorine (ClCl) -> C#Cc1ccnc(C(C)C)c1Cl + hydrogen chloride (Cl): chlorination of the aromatic ring | -1.177
C#Cc1ccnc(C(C)C)c1 + hydrogen ([H][H]) -> C=Cc1ccnc(C(C)C)c1: hydrogenation of the C#C bond to C=C | -1.801
C#Cc1ccnc(C(C)C)c1 + nitric acid (O[N+](=O)[O-]) -> C#Cc1cc(C(C)C)nc([N+](=O)[O-])c1 + water (O): nitration of the aromatic ring with nitric acid | -1.247
C#Cc1ccnc(C(C)C)c1 + methane (C) -> acetylene (C#C) + Cc1ccnc(C(C)C)c1: exchange of groups with methane | 0.296
NCn1ncnn1 + chlorine (ClCl) -> NC(Cl)n1ncnn1 + hydrogen chloride (Cl): chlorination of a saturated carbon | -1.188
NCn1ncnn1 + nitric acid (O[N+](=O)[O-]) -> NCn1nnc([N+](=O)[O-])n1 + water (O): nitration of the aromatic ring with nitric acid | -0.810
NCn1ncnn1 + chlorine (ClCl) -> NCn1nnc(Cl)n1 + hydrogen chloride (Cl): chlorination of the aromatic ring | -1.093
CC(=O)c1cc2ccc(C(N)=O)cc2o1 + nitric acid (O[N+](=O)[O-]) -> CC(=O)c1cc2c([N+](=O)[O-])cc(C(N)=O)cc2o1 + water (O): nitration of the aromatic ring with nitric acid | -1.243
CC(=O)c1cc2ccc(C(N)=O)cc2o1 + chlorine (ClCl) -> CC(=O)c1cc2c(Cl)cc(C(N)=O)cc2o1 + hydrogen chloride (Cl): chlorination of the aromatic ring | -1.247
CC(=O)c1cc2ccc(C(N)=O)cc2o1 + nitric acid (O[N+](=O)[O-]) -> CC(=O)c1cc2cc([N+](=O)[O-])c(C(N)=O)cc2o1 + water (O): nitration of the aromatic ring with nitric acid | -1.030
CC(=O)c1cc2ccc(C(N)=O)cc2o1 + methylamine (CN) -> CN=C(C)c1cc2ccc(C(N)=O)cc2o1 + water (O): imine formation with methylamine | -0.060
CC(=O)c1cc2ccc(C(N)=O)cc2o1 + chlorine (ClCl) -> NC(=O)c1ccc2cc(C(=O)CCl)oc2c1 + hydrogen chloride (Cl): chlorination of a saturated carbon | -1.008
CC(=O)c1cc2ccc(C(N)=O)cc2o1 + hydroxylamine (NO) -> CC(=NO)c1cc2ccc(C(N)=O)cc2o1 + water (O): oxime formation | -0.487
CC(=O)c1cc2ccc(C(N)=O)cc2o1 + methanol (CO) -> COC(C)(O)c1cc2ccc(C(N)=O)cc2o1: addition of methanol to the carbonyl group | -0.321
CC(=O)c1cc2ccc(C(N)=O)cc2o1 + chlorine (ClCl) -> CC(=O)c1oc2cc(C(N)=O)ccc2c1Cl + hydrogen chloride (Cl): chlorination of the aromatic ring | -1.076